Reaction thermochemistry, computed (isolated molecules, 298.15 K, machine-learned potential, ±3 kJ/mol):

reaction	type	reaction enthalpy (kJ/mol)	Gibbs energy of reaction (kJ/mol)
COCCCS(C)(=O)=O + ClCl = COC(Cl)CCS(C)(=O)=O + Cl	chlorination of a saturated carbon	-145.7	-142.4
COCCCS(C)(=O)=O + ClCl = COCC(Cl)CS(C)(=O)=O + Cl	chlorination of a saturated carbon	-118.4	-116.2
COCCCS(C)(=O)=O + C = CCCOC + CS(C)(=O)=O	exchange of groups with methane	15.7	6.8
COCCCS(C)(=O)=O + C = CCCS(C)(=O)=O + COC	exchange of groups with methane	25.7	16.4